# Bonds broken and formed (computed, isolated molecules, 298.15 K, bond dissociation enthalpies in kcal/mol, machine-learned potential, ±0.6 kcal/mol)

NC(=O)N1CCC(N)CC1 + O (water) -> NC(=O)N1CCC(O)CC1 + N (ammonia)
Broken: C-N in NC(=O)N1CCC(N)CC1 86.4, O-H in O (water) 118.6
Formed: C-O in NC(=O)N1CCC(O)CC1 95.5, N-H in N (ammonia) 107.2
ΔH = 205.0 - 202.7 = 2.3 kcal/mol

NC(=O)N1CCC([N+](=O)[O-])CC1 + ClCl (chlorine) -> NC(=O)N1CCC(Cl)([N+](=O)[O-])CC1 + Cl (hydrogen chloride)
Broken: C-H in NC(=O)N1CCC([N+](=O)[O-])CC1 93.6, Cl-Cl in ClCl (chlorine) 57.8
Formed: C-Cl in NC(=O)N1CCC(Cl)([N+](=O)[O-])CC1 76.0, H-Cl in Cl (hydrogen chloride) 103.0
ΔH = 151.4 - 179.0 = -27.6 kcal/mol